# Conformers (calculated, gas phase, atoms numbered as in the SMILES, hydrogens last, ±0.1 kcal/mol)

## CC(=O)Oc1ccc2ccc(C#N)cc2n1

conformer: shape | energy above the lowest (kcal/mol)
1: C1-C2-O4-C5 -179°; C2-O4-C5-C6 -62° | 0.00
2: C1-C2-O4-C5 -37°; C2-O4-C5-C6 154° | 2.68

## O=C(OCCO)c1ccccc1

1: O1-C2-O3-C4 4°; C2-O3-C4-C5 -73°; O3-C4-C5-O6 94°; C4-C5-O6-H17 -44°; O1-C2-C7-C8 -179°; hydrogen bond O6-H···O1 1.92 Å | 0.00
2: O1-C2-O3-C4 0°; C2-O3-C4-C5 -179°; O3-C4-C5-O6 64°; C4-C5-O6-H17 -56°; O1-C2-C7-C8 -177° | 0.44
3: O1-C2-O3-C4 0°; C2-O3-C4-C5 85°; O3-C4-C5-O6 62°; C4-C5-O6-H17 -59°; O1-C2-C7-C8 175° | 0.60
4: O1-C2-O3-C4 1°; C2-O3-C4-C5 -83°; O3-C4-C5-O6 -178°; C4-C5-O6-H17 -75°; O1-C2-C7-C8 -178° | 1.82

## C[C@H]1CO[C@H](C(N)=O)C1

1: O4-C5-C6-N7 4°; C5-C6-N7-H17 6° | 0.00
2: O4-C5-C6-N7 -3°; C5-C6-N7-H17 175° | 0.66
3: O4-C5-C6-N7 143°; C5-C6-N7-H17 -17° | 4.76

## CP(C)[C@H]1[C@H]2CCC[C@H]2C[C@@H]2OCCC[C@]21O

1: C1-P2-C4-C5 158°; C15-C16-O17-H42 -81°; hydrogen bond O17-H···O12 2.11 Å | 0.00
2: C1-P2-C4-C5 58°; C15-C16-O17-H42 -78° | 3.21
3: C1-P2-C4-C5 56°; C15-C16-O17-H42 -81°; hydrogen bond O17-H···O12 2.11 Å | 4.03
4: C1-P2-C4-C5 -84°; C15-C16-O17-H42 -81°; hydrogen bond O17-H···O12 2.11 Å | 4.33
5: C1-P2-C4-C5 157°; C15-C16-O17-H42 71° | 4.76

## CP(C)[C@H]1[C@H]2CCC[C@@H]2C[C@H]2OCCC[C@]21O

1: C1-P2-C4-C5 79°; C15-C16-O17-H42 -50° | 0.00
2: C1-P2-C4-C5 59°; C15-C16-O17-H42 73° | 1.21
3: C1-P2-C4-C5 -107°; C15-C16-O17-H42 -175° | 1.83
4: C1-P2-C4-C5 174°; C15-C16-O17-H42 -91°; hydrogen bond O17-H···O12 2.12 Å | 2.93
5: C1-P2-C4-C5 76°; C15-C16-O17-H42 -90°; hydrogen bond O17-H···O12 2.13 Å | 3.01